## Tautomers, calculated (gas phase, 298.15 K, machine-learned potential, ±0.5 kcal/mol)

{"tautomer_a": "O=CCOC=CCc1ccccc1", "tautomer_b": "OC=COC=CCc1ccccc1", "delta_h_a_to_b_kcal_per_mol": 5.0, "delta_g_a_to_b_kcal_per_mol": 5.7, "b_at_equilibrium": "<1"}
{"tautomer_a": "C=CC(O)C(=O)OCNC(C)=O", "tautomer_b": "C=CC(O)=C(O)OCNC(=C)O", "delta_h_a_to_b_kcal_per_mol": 47.4, "delta_g_a_to_b_kcal_per_mol": 48.1, "b_at_equilibrium": "<1"}
{"tautomer_a": "C=CC(O)C(=O)OCNC(C)=O", "tautomer_b": "C=CC(O)C(=O)OCNC(=C)O", "delta_h_a_to_b_kcal_per_mol": 27.3, "delta_g_a_to_b_kcal_per_mol": 27.5, "b_at_equilibrium": "<1"}
{"tautomer_a": "C=CC(O)C(=O)OCNC(C)=O", "tautomer_b": "C=CC(O)C(=O)OCN=C(C)O", "delta_h_a_to_b_kcal_per_mol": 14.9, "delta_g_a_to_b_kcal_per_mol": 16.0, "b_at_equilibrium": "<1"}
{"tautomer_a": "C=CC(O)C(=O)OCNC(C)=O", "tautomer_b": "C=CC(=O)C(O)OCN=C(C)O", "delta_h_a_to_b_kcal_per_mol": 27.5, "delta_g_a_to_b_kcal_per_mol": 27.8, "b_at_equilibrium": "<1"}
{"tautomer_a": "CCOc1cc(S)c2ccccc2c1", "tautomer_b": "CCOC1=Cc2ccccc2C(=S)C1", "delta_h_a_to_b_kcal_per_mol": 14.6, "delta_g_a_to_b_kcal_per_mol": 14.5, "b_at_equilibrium": "<1"}
{"tautomer_a": "CSc1nn[nH]c1C(N)=O", "tautomer_b": "CSc1n[nH]nc1C(N)=O", "delta_h_a_to_b_kcal_per_mol": -1.9, "delta_g_a_to_b_kcal_per_mol": -2.1, "b_at_equilibrium": 97}
{"tautomer_a": "CSc1nn[nH]c1C(N)=O", "tautomer_b": "CSc1n[nH]nc1C(=N)O", "delta_h_a_to_b_kcal_per_mol": 11.1, "delta_g_a_to_b_kcal_per_mol": 11.5, "b_at_equilibrium": "<1"}
{"tautomer_a": "CSc1nn[nH]c1C(N)=O", "tautomer_b": "CSC1=NN=NC1=C(N)O", "delta_h_a_to_b_kcal_per_mol": 18.4, "delta_g_a_to_b_kcal_per_mol": 18.4, "b_at_equilibrium": "<1"}
{"tautomer_a": "CSc1nn[nH]c1C(N)=O", "tautomer_b": "CSc1nn[nH]c1C(=N)O", "delta_h_a_to_b_kcal_per_mol": 13.5, "delta_g_a_to_b_kcal_per_mol": 13.6, "b_at_equilibrium": "<1"}